Isomers (computed, isolated molecules, 298.15 K)

C8H12F3NO (±0.2 kcal/mol):

isomer,ΔH relative to the lowest isomer listed (kcal/mol)
C=CO[C@H](/C=C\N(C)C)C(F)(F)F,4.8
C=CO[C@H](/C=C/N(C)C)C(F)(F)F,0.0

C9H13NO6S (±0.3 kcal/mol):

isomer,ΔH relative to the lowest isomer listed (kcal/mol)
COC(=O)[C@H]1SCOC[C@H]1C(=O)OC/C=N\O,1.2
COC(=O)[C@H]1SCOC[C@@H]1C(=O)OC/C=N/O,1.0
COC(=O)[C@H]1SCOC[C@@H]1C(=O)OC/C=N\O,0.4
COC(=O)[C@H]1SCOC[C@H]1C(=O)OC/C=N/O,0.0

C5H6N2O4S (±0.5 kcal/mol):

isomer,ΔH relative to the lowest isomer listed (kcal/mol)
CS(=O)(=O)c1nc(/C=N\O)co1,73.5
NS(=O)(=O)c1occc1/C=N/O,69.6
CS(=O)(=O)c1nc(C(N)=O)co1,23.0
CS(=O)(=O)c1coc(C(N)=O)n1,20.0
C[S@](=O)N1C(=O)CC(=O)NC1=O,0.0

C8H9NS (±0.2 kcal/mol):

isomer,ΔH relative to the lowest isomer listed (kcal/mol)
N#CC/C=C/C=C\C=C/S,1.4
N#CC/C=C/C=C\C=C\S,1.1
N#CC/C=C/C=C/C=C\S,0.7
N#CC/C=C/C=C/C=C/S,0.0

C7H17ClOSi (±0.5 kcal/mol):

isomer,ΔH relative to the lowest isomer listed (kcal/mol)
COCC[C@H](Cl)[Si](C)(C)C,11.6
CO[C@H](Cl)CC[Si](C)(C)C,6.8
C[Si](C)(C)C[C@H](CO)CCl,2.6
C[Si](C)(C)CC[C@H](Cl)CO,0.0

C10H12O (±0.2 kcal/mol):

isomer,ΔH relative to the lowest isomer listed (kcal/mol)
CC#C/C=C(\C(C)=O)C1CC1,1.3
CC#C/C=C(/C(C)=O)C1CC1,0.0

C7H10N2O2 (±0.5 kcal/mol):

isomer,ΔH relative to the lowest isomer listed (kcal/mol)
C#C[C@H]1CCNC[C@@H]1[N+](=O)[O-],92.0
C[C@H]1[C@H](C#N)CC[C@H]1[N+](=O)[O-],49.4
CO[C@H](C)C(=O)c1cnc[nH]1,0.0

C6H8BrN3OS (±0.5 kcal/mol):

isomer,ΔH relative to the lowest isomer listed (kcal/mol)
CC(C)O/N=C(\Br)c1ncns1,40.4
Cc1nc(Br)nc(SCCO)n1,0.0